Distorted molecules: computed forces (kcal/mol/Å, ±0.2) and positions (Å); atoms in the order of the SMILES, hydrogens last

NC[C@@H]1CC[C@H](c2ccc(Cl)cc2)CC1

Energy above the relaxed shape: 5.5 kcal/mol

N1: force (-0.4, 0.1, 0.0); at (0.414, -0.702, 4.533)
C2: force (0.3, -0.2, -0.6); at (-0.399, -1.371, 3.518)
C3: force (12.7, 12.1, 5.3); at (-0.356, -0.612, 2.203)
C4: force (6.8, 1.3, -1.7); at (-1.257, -1.249, 1.152)
C5: force (-0.4, -0.7, 0.0); at (-1.380, -0.347, -0.084)
C6: force (0.1, 0.5, 0.0); at (-0.095, 0.464, -0.343)
C7: force (-0.5, 0.2, 0.5); at (0.027, 0.895, -1.783)
C8: force (0.2, -0.3, -0.2); at (0.132, -0.044, -2.811)
C9: force (0.0, 0.4, -0.3); at (0.267, 0.347, -4.136)
C10: force (0.2, -0.2, -0.2); at (0.294, 1.702, -4.442)
Cl11: force (-0.2, -0.1, 0.3); at (0.469, 2.200, -6.093)
C12: force (0.0, -0.1, -0.1); at (0.188, 2.659, -3.445)
C13: force (0.2, -0.5, -0.3); at (0.056, 2.246, -2.123)
C14: force (7.2, 11.4, 14.6); at (1.116, -0.343, 0.129)
C15: force (-60.2, -105.4, -57.4); at (1.120, -0.458, 1.692)
H16: force (-0.1, -0.3, 0.0); at (1.395, -0.762, 4.293)
H17: force (0.2, 0.0, 0.1); at (0.309, -1.163, 5.426)
H18: force (0.0, 0.3, 0.1); at (-0.092, -2.410, 3.329)
H19: force (-0.2, -0.1, 0.3); at (-1.427, -1.401, 3.881)
H20: force (-3.2, -0.4, 1.2); at (-0.719, 0.401, 2.405)
H21: force (-0.1, -0.1, -0.2); at (-0.834, -2.217, 0.868)
H22: force (0.6, 0.4, 0.9); at (-2.246, -1.452, 1.566)
H23: force (-0.1, 0.1, -0.1); at (-1.608, -0.955, -0.961)
H24: force (-0.1, 0.1, -0.1); at (-2.215, 0.345, 0.039)
H25: force (0.0, -0.2, -0.3); at (-0.134, 1.374, 0.262)
H26: force (-0.1, -0.1, 0.0); at (0.112, -1.101, -2.579)
H27: force (0.1, 0.1, 0.1); at (0.351, -0.385, -4.926)
H28: force (0.0, 0.1, 0.0); at (0.209, 3.708, -3.701)
H29: force (-0.1, 0.3, 0.2); at (-0.022, 2.991, -1.343)
H30: force (0.3, -1.2, 5.4); at (1.105, -1.316, -0.367)
H31: force (0.1, 0.5, -3.8); at (2.040, 0.150, -0.173)
H32: force (38.1, 61.8, 34.8); at (1.600, 0.306, 2.132)
H33: force (-1.4, 20.3, 1.4); at (1.620, -1.437, 1.919)

S=C(NS)Nc1ccccc1

Energy above the relaxed shape: 3.9 kcal/mol

S1: force (0.3, 0.2, 0.1); at (1.780, 0.155, 2.558)
C2: force (-0.1, -0.8, -0.2); at (0.974, -1.012, 1.703)
N3: force (-0.1, 2.5, 1.8); at (1.038, -2.311, 2.183)
S4: force (72.0, -9.2, -37.7); at (0.283, -3.670, 1.549)
N5: force (0.2, -0.1, 0.5); at (0.252, -0.891, 0.574)
C6: force (-0.3, -0.3, -0.2); at (-0.034, 0.220, -0.245)
C7: force (0.0, 0.4, -0.1); at (-0.594, -0.080, -1.490)
C8: force (0.2, 0.1, 0.7); at (-0.943, 0.935, -2.367)
C9: force (-0.3, -0.1, -0.8); at (-0.735, 2.264, -2.013)
C10: force (0.3, 0.4, 0.9); at (-0.181, 2.557, -0.775)
C11: force (0.3, 0.8, 0.1); at (0.170, 1.548, 0.119)
H12: force (0.1, -0.2, -0.5); at (1.552, -2.391, 3.045)
H13: force (-72.2, 7.4, 36.5); at (-0.824, -3.567, 2.098)
H14: force (-0.1, 0.0, -0.3); at (-0.097, -1.769, 0.213)
H15: force (0.0, -0.1, -0.1); at (-0.753, -1.114, -1.769)
H16: force (-0.1, -0.2, -0.3); at (-1.375, 0.686, -3.326)
H17: force (0.1, -0.2, 0.1); at (-1.003, 3.059, -2.694)
H18: force (-0.1, -0.5, -0.1); at (-0.017, 3.586, -0.486)
H19: force (-0.3, -0.2, -0.4); at (0.600, 1.786, 1.077)

C#CC[C@](N)(C#N)CC1CCC1

Energy above the relaxed shape: 7.3 kcal/mol

C1: force (-0.2, -0.4, 0.1); at (-1.511, -3.415, 2.833)
C2: force (0.2, 0.6, 0.0); at (-1.240, -2.267, 2.589)
C3: force (0.3, -0.3, -0.3); at (-0.894, -0.892, 2.240)
C4: force (0.1, -0.3, 0.1); at (-0.224, -0.787, 0.859)
N5: force (-0.3, -0.4, 0.1); at (-1.132, -1.344, -0.131)
C6: force (-0.5, 0.4, 0.0); at (1.073, -1.512, 0.903)
N7: force (0.4, -0.3, 0.0); at (2.088, -2.068, 0.900)
C8: force (0.5, -1.1, 1.8); at (0.052, 0.687, 0.544)
C9: force (-4.0, -7.9, 16.9); at (0.772, 0.946, -0.764)
C10: force (-0.2, -24.2, 10.9); at (0.017, 0.849, -2.115)
C11: force (-58.1, 86.4, -72.8); at (0.875, 1.998, -2.536)
C12: force (12.1, -5.5, 22.6); at (1.088, 2.416, -1.117)
H13: force (0.1, 0.0, 0.0); at (-1.747, -4.424, 3.065)
H14: force (-0.2, 0.1, 0.1); at (-1.798, -0.284, 2.203)
H15: force (-0.2, -0.1, 0.0); at (-0.229, -0.474, 2.995)
H16: force (0.1, 0.5, -0.2); at (-1.342, -2.309, 0.099)
H17: force (0.0, -0.1, 0.1); at (-0.711, -1.332, -1.050)
H18: force (0.0, 0.0, -0.1); at (0.647, 1.104, 1.362)
H19: force (-0.1, 0.1, -0.2); at (-0.914, 1.196, 0.540)
H20: force (0.1, 0.1, -0.1); at (1.691, 0.357, -0.813)
H21: force (2.1, 3.3, -2.0); at (-1.038, 1.095, -1.983)
H22: force (-0.7, -1.0, 1.4); at (0.101, -0.071, -2.692)
H23: force (26.6, -36.5, 28.6); at (0.314, 2.810, -3.209)
H24: force (22.4, -12.7, -4.1); at (1.741, 1.764, -3.098)
H25: force (-0.3, -0.5, -4.5); at (0.312, 3.077, -0.725)
H26: force (-0.2, -0.3, 1.7); at (2.065, 2.807, -0.839)

CSc1cccnc1[S@](C)=O

Energy above the relaxed shape: 124.9 kcal/mol

C1: force (-227.8, -159.7, -29.9); at (0.668, 0.306, 2.962)
S2: force (5.4, 16.5, -15.1); at (0.972, -1.189, 1.954)
C3: force (-230.3, -101.4, 108.6); at (1.011, -0.411, 0.311)
C4: force (207.6, 153.2, -188.8); at (2.078, -0.115, -0.185)
C5: force (245.3, -68.2, 185.9); at (1.995, 0.635, -1.634)
C6: force (-0.9, 71.7, -181.8); at (0.932, 0.552, -2.265)
N7: force (-218.6, -121.4, 170.4); at (-0.152, 0.333, -1.755)
C8: force (39.0, 81.0, -75.1); at (-0.214, -0.331, -0.455)
S9: force (25.8, -118.6, -88.5); at (-1.736, -0.761, 0.322)
C10: force (-72.1, -43.8, 20.5); at (-2.771, -0.517, -1.115)
O11: force (-32.1, 86.3, 77.6); at (-2.038, 0.088, 1.392)
H12: force (161.1, 159.3, -15.6); at (1.290, 0.971, 2.903)
H13: force (66.6, -18.6, 32.1); at (-0.446, 0.681, 2.591)
H14: force (-6.1, 10.6, 26.3); at (0.628, -0.219, 3.888)
H15: force (-7.0, -13.3, -0.2); at (3.047, 0.009, 0.296)
H16: force (-30.8, 5.6, -9.6); at (3.045, 0.851, -1.934)
H17: force (9.4, -3.4, -2.3); at (0.840, 0.956, -3.280)
H18: force (1.2, 1.4, -21.9); at (-2.831, 0.547, -1.284)
H19: force (9.3, 37.3, 17.0); at (-2.566, -1.295, -1.917)
H20: force (55.0, 25.6, -9.5); at (-3.863, -0.901, -0.762)

C#C[C@H]1NC(=O)[C@H]1[C@H]1CO1

Energy above the relaxed shape: 16.3 kcal/mol

C1: force (-0.5, -1.0, -0.2); at (0.279, 2.795, 0.934)
C2: force (1.1, -0.7, 1.4); at (-0.350, 1.767, 0.892)
C3: force (-21.1, 13.3, -19.1); at (-1.103, 0.521, 0.865)
N4: force (200.6, -170.2, 122.1); at (-1.999, 0.364, -0.385)
C5: force (-37.9, 32.6, -15.2); at (-1.252, -0.822, -0.750)
O6: force (5.5, 1.2, 9.2); at (-1.380, -1.545, -1.700)
C7: force (-21.0, 15.2, -9.0); at (-0.314, -0.774, 0.472)
C8: force (0.0, 0.7, -2.2); at (1.139, -0.619, 0.155)
C9: force (-0.7, -0.5, -0.4); at (1.726, -1.297, -1.001)
O10: force (0.3, -0.3, 0.3); at (1.444, 0.107, -1.032)
H11: force (-0.2, -0.1, 0.0); at (0.837, 3.698, 0.950)
H12: force (-0.6, -0.5, -1.4); at (-1.674, 0.413, 1.786)
H13: force (-124.4, 109.8, -85.3); at (-2.599, 0.877, -0.789)
H14: force (-1.4, 0.4, -0.8); at (-0.476, -1.595, 1.170)
H15: force (-0.6, -0.1, 0.2); at (1.780, -0.378, 0.996)
H16: force (0.5, 0.3, 0.3); at (1.085, -1.899, -1.633)
H17: force (0.3, 0.0, 0.0); at (2.778, -1.546, -0.984)

C/C(=C/c1ccc(N)cc1)c1cccs1

Energy above the relaxed shape: 42.1 kcal/mol

C1: force (82.0, -89.3, 64.5); at (-3.054, -1.411, 1.459)
C2: force (141.7, 1.3, -79.1); at (-1.890, -0.779, 0.924)
C3: force (-96.5, 0.5, 72.0); at (-0.981, -1.483, 0.043)
C4: force (-12.9, 94.5, -13.6); at (0.166, -1.097, -0.688)
C5: force (48.0, -60.1, -15.6); at (1.280, -1.854, -0.777)
C6: force (-55.8, 30.9, 13.4); at (2.441, -1.499, -1.509)
C7: force (79.0, -30.1, -17.5); at (2.418, -0.248, -2.137)
N8: force (32.3, -122.6, 39.3); at (3.521, 0.199, -2.955)
C9: force (-100.1, 65.8, 19.8); at (1.342, 0.530, -2.037)
C10: force (103.5, -96.7, -9.5); at (0.171, 0.214, -1.302)
C11: force (-20.7, -7.6, 0.4); at (-1.486, 0.599, 1.366)
C12: force (-5.7, -36.7, -20.2); at (-0.279, 1.184, 1.742)
C13: force (-59.4, 9.7, -6.1); at (-0.368, 2.524, 2.133)
C14: force (35.8, -15.1, -3.2); at (-1.719, 2.968, 2.071)
S15: force (17.9, 16.4, 12.9); at (-2.779, 1.731, 1.499)
H16: force (-123.3, 67.1, -32.4); at (-3.849, -0.913, 1.248)
H17: force (-5.0, 3.0, 7.6); at (-2.948, -1.407, 2.542)
H18: force (-0.1, 5.9, -11.5); at (-3.146, -2.473, 1.223)
H19: force (0.7, -3.8, -2.2); at (-1.278, -2.521, -0.064)
H20: force (4.0, 19.9, -1.1); at (1.234, -2.889, -0.373)
H21: force (26.6, -19.3, -3.7); at (3.257, -2.146, -1.547)
H22: force (-51.7, 24.0, -23.6); at (4.445, -0.240, -2.587)
H23: force (3.5, 81.6, -0.2); at (3.647, 1.134, -2.986)
H24: force (10.8, -5.0, -5.2); at (1.287, 1.517, -2.493)
H25: force (-56.8, 48.1, 1.2); at (-0.662, 0.776, -1.271)
H26: force (-0.4, 7.0, 8.0); at (0.626, 0.596, 1.606)
H27: force (3.0, 6.7, 3.8); at (0.471, 3.121, 2.420)
H28: force (-0.3, 3.8, 1.7); at (-2.106, 3.944, 2.287)

C=C(C)CC(O)(O)Cl

Energy above the relaxed shape: 60.0 kcal/mol

C1: force (-131.6, 86.0, -90.8); at (1.049, -1.647, 0.469)
C2: force (64.9, -91.6, 3.4); at (0.821, -0.245, 0.117)
C3: force (-111.1, 0.9, 46.8); at (1.967, 0.792, 0.437)
C4: force (51.1, -64.9, -42.0); at (-0.237, 0.146, -0.901)
C5: force (-4.7, 47.0, 128.2); at (-1.567, 0.172, -0.359)
O6: force (2.4, 39.3, -94.1); at (-2.091, -0.745, 0.665)
O7: force (-62.8, -6.7, -54.7); at (-2.454, 0.544, -1.180)
Cl8: force (-7.6, 10.7, 23.5); at (-1.283, 1.859, 0.682)
H9: force (49.0, -20.0, 41.6); at (1.777, -1.934, 1.109)
H10: force (52.3, 40.2, 25.5); at (0.215, -2.425, 0.073)
H11: force (10.5, 19.4, -28.9); at (2.547, 0.986, -0.413)
H12: force (18.1, -4.1, 21.8); at (2.570, 0.302, 1.152)
H13: force (48.9, -32.8, -33.1); at (1.334, 1.672, 0.953)
H14: force (31.4, 13.5, -0.7); at (-0.471, -0.732, -1.588)
H15: force (-35.3, -28.0, 23.6); at (0.169, 1.033, -1.511)
H16: force (37.2, -10.8, 35.3); at (-1.354, -0.877, 1.214)
H17: force (-12.6, 1.9, -5.5); at (-3.235, 0.717, -0.650)

C=C[C@H](C#N)C[C@@H](C=C)C(F)F

Energy above the relaxed shape: 29.4 kcal/mol

C1: force (-34.2, 152.5, -0.2); at (1.016, 3.089, 1.645)
C2: force (109.7, -203.4, 114.3); at (1.092, 1.903, 1.310)
C3: force (-29.2, 0.3, -49.7); at (0.691, 0.987, 0.286)
C4: force (-11.2, -8.3, -22.5); at (0.013, 1.834, -0.699)
N5: force (0.6, 2.1, 1.4); at (-0.549, 2.480, -1.476)
C6: force (0.4, 2.0, 5.4); at (-0.248, -0.134, 0.760)
C7: force (1.2, 1.3, -0.8); at (-0.768, -1.000, -0.391)
C8: force (0.5, -0.2, -0.5); at (0.344, -1.695, -1.120)
C9: force (0.1, -0.1, 0.7); at (0.648, -1.470, -2.397)
C10: force (0.1, 0.0, 1.0); at (-1.759, -2.022, 0.125)
F11: force (0.0, 0.0, 0.0); at (-2.796, -1.405, 0.749)
F12: force (-0.1, 0.3, -0.4); at (-1.170, -2.832, 1.049)
H13: force (1.2, -8.8, -1.6); at (1.407, 3.578, 2.526)
H14: force (-2.6, 18.3, 2.6); at (0.477, 3.696, 0.931)
H15: force (-39.5, 40.2, -53.8); at (1.744, 1.201, 2.190)
H16: force (2.7, 3.0, 4.4); at (1.540, 0.529, -0.228)
H17: force (0.2, -0.3, -0.2); at (-1.088, 0.310, 1.295)
H18: force (0.4, 0.7, 0.4); at (0.302, -0.755, 1.468)
H19: force (0.1, -0.1, 0.0); at (-1.318, -0.371, -1.095)
H20: force (-0.1, 0.1, 0.0); at (0.924, -2.409, -0.543)
H21: force (-0.3, 0.2, -0.1); at (0.091, -0.756, -2.990)
H22: force (0.0, 0.0, -0.1); at (1.465, -1.989, -2.878)
H23: force (0.1, 0.1, -0.1); at (-2.166, -2.655, -0.662)